Computed forces (±0.2 kcal/mol/Å), one bond to hydrogen stretched or pressed. Atoms in the order of the SMILES, hydrogens last

| molecule | bond | relaxed length (Å) | length (Å) | force on H, away from its neighbour (kcal/mol/Å) | energy above the relaxed shape (kcal/mol) |
| --- | --- | --- | --- | --- | --- |
| CC(=O)C(=O)C[Si](C)(C)C | C10–H24 | 1.090 | 0.959 | 148.3 | 8.6 |